Conformers (calculated, gas phase, atoms numbered as in the SMILES, hydrogens last, ±0.004 eV)

C[C@@]1(OC2(CC(=O)[C@@]3(S)SC[C@H]3C=O)CCC2)C[C@]1(Cl)CN:

conformer  shape                                                                                       ΔE (eV)
1          C1-C2-O3-C4 72°; C2-O3-C4-C5 145°; O3-C4-C5-C6 59°; C4-C5-C6-O7 0°; C5-C6-C8-S9 -122°       0.000
2          C1-C2-O3-C4 72°; C2-O3-C4-C5 146°; O3-C4-C5-C6 53°; C4-C5-C6-O7 39°; C5-C6-C8-S9 -82°       0.067
3          C1-C2-O3-C4 80°; C2-O3-C4-C5 -141°; O3-C4-C5-C6 -70°; C4-C5-C6-O7 -90°; C5-C6-C8-S9 20°     0.082
4          C1-C2-O3-C4 81°; C2-O3-C4-C5 -140°; O3-C4-C5-C6 63°; C4-C5-C6-O7 51°; C5-C6-C8-S9 63°       0.139
5          C1-C2-O3-C4 -65°; C2-O3-C4-C5 -140°; O3-C4-C5-C6 -179°; C4-C5-C6-O7 14°; C5-C6-C8-S9 -132°  0.166

C[C@@]1(O[C@@H]2C[C@@H](OC(F)(F)F)CCO2)CNCOC1:

conformer  shape                                                                                                                                            ΔE (eV)
1          C1-C2-O3-C4 64°; C2-O3-C4-C5 -158°; C5-C6-O7-C8 -102°; C6-O7-C8-F9 -63°                                                                          0.000
2          C1-C2-O3-C4 -50°; C2-O3-C4-C5 -153°; C5-C6-O7-C8 -141°; C6-O7-C8-F9 -56°                                                                         0.019
3          C1-C2-O3-C4 57°; C2-O3-C4-C5 -163°; C5-C6-O7-C8 -138°; C6-O7-C8-F9 -177°                                                                         0.096
4          C1-C2-O3-C4 42°; C2-O3-C4-C5 53°; C5-C6-O7-C8 -73°; C6-O7-C8-F9 -166°; C1 on C2 axial; O3 on C2 equatorial; O3 on C4 equatorial; O7 on C6 axial  0.103
5          C1-C2-O3-C4 67°; C2-O3-C4-C5 -158°; C5-C6-O7-C8 -96°; C6-O7-C8-F9 56°                                                                            0.105

C[C@@]1(O[C@H]2C[C@@H](OC(F)(F)F)CCO2)CNCOC1:

conformer  shape                                                                     ΔE (eV)
1          C1-C2-O3-C4 87°; C2-O3-C4-C5 176°; C5-C6-O7-C8 -101°; C6-O7-C8-F9 57°     0.000
2          C1-C2-O3-C4 86°; C2-O3-C4-C5 176°; C5-C6-O7-C8 -137°; C6-O7-C8-F9 64°     0.010
3          C1-C2-O3-C4 47°; C2-O3-C4-C5 152°; C5-C6-O7-C8 -135°; C6-O7-C8-F9 -57°    0.056
4          C1-C2-O3-C4 -179°; C2-O3-C4-C5 169°; C5-C6-O7-C8 -137°; C6-O7-C8-F9 -56°  0.105
5          C1-C2-O3-C4 -36°; C2-O3-C4-C5 178°; C5-C6-O7-C8 -101°; C6-O7-C8-F9 56°    0.137

C[C@@]1(O[C@@H]2C[C@H]3CCCC[C@H]3c3ccoc32)CCCCCN1:

conformer  shape                                                                        ΔE (eV)
1          C1-C2-O3-C4 -173°; C2-O3-C4-C5 -135°; C5 on C6 equatorial; C12 on C11 axial  0.000
2          C1-C2-O3-C4 -172°; C2-O3-C4-C5 -105°                                         0.066
3          C1-C2-O3-C4 88°; C2-O3-C4-C5 -80°; C5 on C6 equatorial; C12 on C11 axial     0.081
4          C1-C2-O3-C4 17°; C2-O3-C4-C5 -158°; C5 on C6 equatorial; C12 on C11 axial    0.081

C[C@@]1(O[C@H]2C[C@@H]3CCCC[C@@H]3c3ccoc32)CCCCCN1:

conformer  shape                                                                      ΔE (eV)
1          C1-C2-O3-C4 -59°; C2-O3-C4-C5 163°                                         0.000
2          C1-C2-O3-C4 -66°; C2-O3-C4-C5 117°; C5 on C6 axial; C12 on C11 equatorial  0.062
3          C1-C2-O3-C4 66°; C2-O3-C4-C5 124°                                          0.104
4          C1-C2-O3-C4 168°; C2-O3-C4-C5 92°; C5 on C6 axial; C12 on C11 equatorial   0.168

C[C@@]1(O[C@@H]2CCNCCCN2)CCCSC1:

conformer  shape                                                                      ΔE (eV)
1          C1-C2-O3-C4 70°; C2-O3-C4-C5 -150°; C1 on C2 axial; O3 on C2 equatorial    0.000
2          C1-C2-O3-C4 -89°; C2-O3-C4-C5 -178°; C1 on C2 axial; O3 on C2 equatorial   0.010
3          C1-C2-O3-C4 -166°; C2-O3-C4-C5 -152°; C1 on C2 axial; O3 on C2 equatorial  0.017
4          C1-C2-O3-C4 -41°; C2-O3-C4-C5 86°; C1 on C2 axial; O3 on C2 equatorial     0.093
5          C1-C2-O3-C4 -88°; C2-O3-C4-C5 -177°                                        0.166